Effects of one substituent (calculated, gas phase, 298.15 K, ±0.02 eV)

**Bond dissociation enthalpy**

| substituent | molecule | product | bond dissociation enthalpy (eV) |
| --- | --- | --- | --- |
| silyl | O=P(O)(O)OCC(O)[SiH3] | O=[P](O)OCC(O)[SiH3] + [OH] | 5.407 |
| 2-oxopropyl | CC(=O)CC(O)COP(=O)(O)O | CC(=O)CC(O)CO[P](=O)O + [OH] | 5.416 |
| 2-furyl | O=P(O)(O)OCC(O)c1ccco1 | O=[P](O)OCC(O)c1ccco1 + [OH] | 5.442 |
| trifluoromethoxy | O=P(O)(O)OCC(O)OC(F)(F)F | O=[P](O)OCC(O)OC(F)(F)F + [OH] | 5.457 |
| phenoxy | O=P(O)(O)OCC(O)Oc1ccccc1 | O=[P](O)OCC(O)Oc1ccccc1 + [OH] | 5.469 |
| isopropyl | CC(C)C(O)COP(=O)(O)O | CC(C)C(O)CO[P](=O)O + [OH] | 5.474 |
| 4-(trifluoromethyl)phenyl | O=P(O)(O)OCC(O)c1ccc(C(F)(F)F)cc1 | O=[P](O)OCC(O)c1ccc(C(F)(F)F)cc1 + [OH] | 5.482 |
| acetyl | CC(=O)C(O)COP(=O)(O)O | CC(=O)C(O)CO[P](=O)O + [OH] | 5.520 |

| substituent | molecule | product | bond dissociation enthalpy (eV) |
| --- | --- | --- | --- |
| phenyl | CCCNC(=O)OCc1ccccc1 | CCCNC(=O)O[CH]c1ccccc1 + [H] | 3.732 |
| acetyl | CCCNC(=O)OCC(C)=O | CCCNC(=O)O[CH]C(C)=O + [H] | 3.895 |
| methoxycarbonyl | CCCNC(=O)OCC(=O)OC | CCCNC(=O)O[CH]C(=O)OC + [H] | 4.012 |
| amino | CCCNC(=O)OCN | CCCNC(=O)O[CH]N + [H] | 4.207 |
| nitro | CCCNC(=O)OC[N+](=O)[O-] | CCCNC(=O)O[CH][N+](=O)[O-] + [H] | 4.273 |
| methoxy | CCCNC(=O)OCOC | CCCNC(=O)O[CH]OC + [H] | 4.288 |
| trifluoromethyl | CCCNC(=O)OCC(F)(F)F | CCCNC(=O)O[CH]C(F)(F)F + [H] | 4.303 |
| fluoro | CCCNC(=O)OCF | CCCNC(=O)O[CH]F + [H] | 4.416 |

**Deprotonation enthalpy**

| substituent | molecule | product | deprotonation enthalpy (eV) |
| --- | --- | --- | --- |
| acetamido | CC(=O)NCNC(=O)CS(C)(=O)=O | CC(=O)NC[N-]C(=O)CS(C)(=O)=O | 14.601 |
| formyl | CS(=O)(=O)CC(=O)NCC=O | CS(=O)(=O)CC(=O)[N-]CC=O | 14.712 |
| fluoro | CS(=O)(=O)CC(=O)NCF | CS(=O)(=O)CC(=O)[N-]CF | 14.733 |
| hydroxymethyl | CS(=O)(=O)CC(=O)NCCO | CS(=O)(=O)CC(=O)[N-]CCO | 14.759 |
| ethynyl | C#CCNC(=O)CS(C)(=O)=O | C#CC[N-]C(=O)CS(C)(=O)=O | 14.789 |
| acetoxy | CC(=O)OCNC(=O)CS(C)(=O)=O | CC(=O)OC[N-]C(=O)CS(C)(=O)=O | 14.810 |
| amino | CS(=O)(=O)CC(=O)NCN | CS(=O)(=O)CC(=O)[N-]CN | 14.934 |
| isopropyl | CC(C)CNC(=O)CS(C)(=O)=O | CC(C)C[N-]C(=O)CS(C)(=O)=O | 15.002 |